Isomers of C12H17N3O (calculated, gas phase, 298.15 K, ±0.3 kcal/mol)

| isomer | enthalpy above the lowest of these (kcal/mol) |
| --- | --- |
| C(=C/[C@@H]1CN[C@H]2OCCC[C@@H]12)/c1cc[nH]n1 | 0.0 |
| C(=C/[C@@H]1CN[C@@H]2OCCC[C@H]12)/c1cc[nH]n1 | 2.6 |
| C(=C/[C@@H]1CN[C@@H]2OCCC[C@@H]12)/c1cc[nH]n1 | 5.3 |
| C(=C/[C@@H]1CN[C@H]2OCCC[C@H]12)/c1cc[nH]n1 | 5.9 |